## Calculated conformers (isolated molecules, atoms numbered as in the SMILES, hydrogens last, machine-learned potential, ±0.4 kJ/mol)

### O=C(CC(O)(O)C1CC1)[C@@H]1CCC[C@H]2CCCN[C@@H]21

conformer: shape | ΔE (kJ/mol)
1: O1-C2-C3-C4 37°; C2-C3-C4-O5 62°; C3-C4-O5-H22 -179°; C3-C4-O6-H23 46°; C3-C4-C7-C8 156°; C2 on C10 axial; C15 on C14 equatorial; N18 on C19 equatorial; C13 on C14 equatorial; C10 on C19 equatorial; hydrogen bond O6-H···O1 1.88 Å; hydrogen bond N18-H···O1 2.23 Å | 0.0
2: O1-C2-C3-C4 27°; C2-C3-C4-O5 -52°; C3-C4-O5-H22 40°; C3-C4-O6-H23 -177°; C3-C4-C7-C8 -91°; C2 on C10 axial; C15 on C14 equatorial; N18 on C19 equatorial; C13 on C14 equatorial; C10 on C19 equatorial; hydrogen bond O5-H···O1 1.86 Å | 8.5
3: O1-C2-C3-C4 -144°; C2-C3-C4-O5 -62°; C3-C4-O5-H22 -19°; C3-C4-O6-H23 153°; C3-C4-C7-C8 151°; C2 on C10 axial; C15 on C14 equatorial; N18 on C19 equatorial; C13 on C14 equatorial; C10 on C19 equatorial; hydrogen bond O5-H···N18 1.89 Å | 17.9
4: O1-C2-C3-C4 -70°; C2-C3-C4-O5 68°; C3-C4-O5-H22 -41°; C3-C4-O6-H23 173°; C3-C4-C7-C8 49°; C2 on C10 axial; C15 on C14 equatorial; N18 on C19 equatorial; C13 on C14 equatorial; C10 on C19 equatorial; hydrogen bond O5-H···O1 2.03 Å | 18.6
5: O1-C2-C3-C4 -117°; C2-C3-C4-O5 48°; C3-C4-O5-H22 166°; C3-C4-O6-H23 74°; C3-C4-C7-C8 162°; C2 on C10 axial; C15 on C14 equatorial; N18 on C19 equatorial; C13 on C14 equatorial; C10 on C19 equatorial | 25.3

### O=C(C[C@@H](O)[C@@H](Br)c1cnn[nH]1)n1ncnn1

1: O1-C2-C3-C4 -5°; C2-C3-C4-O5 62°; C3-C4-O5-H21 -71°; C3-C4-C6-Br7 171°; C4-C6-C8-C9 131°; hydrogen bond O5-H···O1 2.16 Å; hydrogen bond N12-H···O5 2.22 Å | 0.0
2: O1-C2-C3-C4 15°; C2-C3-C4-O5 74°; C3-C4-O5-H21 -163°; C3-C4-C6-Br7 178°; C4-C6-C8-C9 138°; hydrogen bond N12-H···O5 2.25 Å | 0.9
3: O1-C2-C3-C4 94°; C2-C3-C4-O5 175°; C3-C4-O5-H21 -168°; C3-C4-C6-Br7 178°; C4-C6-C8-C9 135°; hydrogen bond N12-H···O5 2.28 Å | 3.9
4: O1-C2-C3-C4 -110°; C2-C3-C4-O5 55°; C3-C4-O5-H21 -170°; C3-C4-C6-Br7 178°; C4-C6-C8-C9 138°; hydrogen bond N12-H···O5 2.27 Å | 4.7
5: O1-C2-C3-C4 93°; C2-C3-C4-O5 175°; C3-C4-O5-H21 -170°; C3-C4-C6-Br7 178°; C4-C6-C8-C9 134°; hydrogen bond N12-H···O5 2.28 Å | 6.5

### O=C(C[C@@H](O)[C@H](Br)c1cnn[nH]1)n1ncnn1

1: O1-C2-C3-C4 -7°; C2-C3-C4-O5 62°; C3-C4-O5-H21 -65°; C3-C4-C6-Br7 -60°; C4-C6-C8-C9 -133°; hydrogen bond O5-H···O1 2.10 Å; hydrogen bond N12-H···O5 2.22 Å | 0.0
2: O1-C2-C3-C4 -72°; C2-C3-C4-O5 -60°; C3-C4-O5-H21 -180°; C3-C4-C6-Br7 177°; C4-C6-C8-C9 82°; hydrogen bond N12-H···O1 2.20 Å | 0.7
3: O1-C2-C3-C4 53°; C2-C3-C4-O5 -49°; C3-C4-O5-H21 33°; C3-C4-C6-Br7 -64°; C4-C6-C8-C9 -137°; hydrogen bond O5-H···O1 1.95 Å; hydrogen bond N12-H···O5 2.18 Å | 1.4
4: O1-C2-C3-C4 88°; C2-C3-C4-O5 55°; C3-C4-O5-H21 46°; C3-C4-C6-Br7 -65°; C4-C6-C8-C9 -139°; hydrogen bond O5-H···N14 2.27 Å; hydrogen bond N12-H···O5 2.21 Å | 2.4
5: O1-C2-C3-C4 -108°; C2-C3-C4-O5 -85°; C3-C4-O5-H21 36°; C3-C4-C6-Br7 -73°; C4-C6-C8-C9 -137°; hydrogen bond O5-H···N17 1.94 Å; hydrogen bond N12-H···O5 2.20 Å | 4.8

### O=C(C[C@@H](O)c1ccc2scnc2n1)N1C[C@@H]1/C=N\O

1: O1-C2-C3-C4 33°; C2-C3-C4-O5 -67°; C3-C4-O5-H24 53°; C3-C4-C6-C7 -165°; O1-C2-N15-C16 -118°; hydrogen bond O5-H···O1 1.99 Å | 0.0
2: O1-C2-C3-C4 26°; C2-C3-C4-O5 -52°; C3-C4-O5-H24 42°; C3-C4-C6-C7 -127°; O1-C2-N15-C16 -23°; hydrogen bond O5-H···O1 1.91 Å; hydrogen bond O20-H···N12 2.14 Å | 2.3
3: O1-C2-C3-C4 -20°; C2-C3-C4-O5 64°; C3-C4-O5-H24 -57°; C3-C4-C6-C7 -124°; O1-C2-N15-C16 37°; hydrogen bond O5-H···O1 2.02 Å | 11.4
4: O1-C2-C3-C4 -50°; C2-C3-C4-O5 68°; C3-C4-O5-H24 -46°; C3-C4-C6-C7 -118°; O1-C2-N15-C16 35°; hydrogen bond O5-H···O1 2.04 Å | 11.5
5: O1-C2-C3-C4 -95°; C2-C3-C4-O5 -78°; C3-C4-O5-H24 116°; C3-C4-C6-C7 68°; O1-C2-N15-C16 26°; hydrogen bond O5-H···N14 2.03 Å | 18.2

### O=C(C[C@@H](O)c1ccccc1)[C@@H]1CCCC[C@@H]2CCN[C@H]21

1: O1-C2-C3-C4 47°; C2-C3-C4-O5 -68°; C3-C4-O5-H25 46°; C3-C4-C6-C7 -116°; O1-C2-C12-C13 99°; hydrogen bond O5-H···O1 1.98 Å | 0.0
2: O1-C2-C3-C4 -12°; C2-C3-C4-O5 61°; C3-C4-O5-H25 -59°; C3-C4-C6-C7 82°; O1-C2-C12-C13 85°; hydrogen bond O5-H···O1 2.03 Å | 0.4
3: O1-C2-C3-C4 36°; C2-C3-C4-O5 68°; C3-C4-O5-H25 -175°; C3-C4-C6-C7 103°; O1-C2-C12-C13 36°; hydrogen bond N20-H···O5 2.19 Å | 4.8
4: O1-C2-C3-C4 24°; C2-C3-C4-O5 -66°; C3-C4-O5-H25 60°; C3-C4-C6-C7 -158°; O1-C2-C12-C13 88°; hydrogen bond O5-H···O1 2.05 Å | 5.5
5: O1-C2-C3-C4 -3°; C2-C3-C4-O5 58°; C3-C4-O5-H25 -63°; C3-C4-C6-C7 85°; O1-C2-C12-C13 51°; hydrogen bond O5-H···O1 2.05 Å | 7.6

### O=C(C[C@@H](O)c1ccccc1)[C@@H]1CCCC[C@H]2CCN[C@H]21

1: O1-C2-C3-C4 88°; C2-C3-C4-O5 60°; C3-C4-O5-H25 -70°; C3-C4-C6-C7 74°; O1-C2-C12-C13 83°; hydrogen bond O5-H···N20 1.87 Å | 0.0
2: O1-C2-C3-C4 -36°; C2-C3-C4-O5 175°; C3-C4-O5-H25 178°; C3-C4-C6-C7 -73°; O1-C2-C12-C13 -127° | 10.9
3: O1-C2-C3-C4 171°; C2-C3-C4-O5 -66°; C3-C4-O5-H25 29°; C3-C4-C6-C7 -141°; O1-C2-C12-C13 55°; hydrogen bond O5-H···N20 1.87 Å | 12.3
4: O1-C2-C3-C4 -14°; C2-C3-C4-O5 62°; C3-C4-O5-H25 -60°; C3-C4-C6-C7 178°; O1-C2-C12-C13 88°; hydrogen bond O5-H···O1 2.03 Å | 14.2
5: O1-C2-C3-C4 -37°; C2-C3-C4-O5 172°; C3-C4-O5-H25 178°; C3-C4-C6-C7 -79°; O1-C2-C12-C13 101° | 17.8